Geometry of NCc1ccccc1S(=O)(=O)c1cccnn1, C11H11N3O2S, computed (isolated molecules, Å, at the energy minimum)

Rotational constants (GHz): 0.672, 0.346, 0.327

28
NCc1ccccc1S(=O)(=O)c1cccnn1
O 1.7233 -2.3730 -0.0027
C 2.0186 -0.0251 -1.5588
C 0.6398 1.3753 -0.1042
H 2.9214 0.9446 -3.2421
C 1.2097 0.1374 -0.4380
S 0.9336 -1.3079 0.5316
H 1.0806 1.0999 2.5919
C 1.7371 2.3014 -2.0681
C -0.7814 -1.7104 0.2313
H -0.8554 2.4826 0.9073
C -0.2116 1.6293 1.1221
O 1.0183 -0.9900 1.9302
N -1.1542 -1.6700 -1.0388
H -4.2267 -2.6435 -0.7186
N -2.4023 -2.0049 -1.3569
H -0.8695 0.7853 1.3224
H -1.2202 -2.0627 2.3095
H 1.1775 2.6769 2.1862
C 0.9209 2.4458 -0.9519
C -2.8848 -2.4346 0.9636
C 2.2917 1.0652 -2.3730
H 2.4193 -1.0037 -1.7762
H 1.9326 3.1542 -2.7026
N 0.5323 1.9137 2.3440
H 0.4854 3.4114 -0.7282
C -1.5974 -2.0763 1.2979
C -3.2331 -2.3808 -0.3851
H -3.6056 -2.7397 1.7072